Computed enthalpies of isomers (gas phase, 298.15 K):

C7H11F (±0.008 eV)

isomer: ΔH relative to the lowest isomer listed (eV)
C=CC/C=C/CCF: 0.000
C=CC/C=C\CCF: 0.049

C4H9N3O5S (±0.02 eV)

CS(=O)(=O)CNC(=O)NC[N+](=O)[O-]: 0.000
CC(=O)NCS(=O)(=O)NC[N+](=O)[O-]: 0.207
CC(=O)NCNS(=O)(=O)C[N+](=O)[O-]: 0.423
CS(=O)(=O)CNC(=O)CN[N+](=O)[O-]: 0.843

C14H20N2O6S (±0.014 eV)

CO[C@]1(S(C)(=O)=O)CC[C@@H](C(N)=O)C[C@@H]1OC(=O)c1cc[nH]c1: 0.000
CO[C@]1(S(C)(=O)=O)CC[C@H](C(N)=O)C[C@@H]1OC(=O)c1cc[nH]c1: 0.071
CO[C@]1(S(C)(=O)=O)CC[C@H](C(N)=O)C[C@H]1OC(=O)c1cc[nH]c1: 0.087
CO[C@]1(S(C)(=O)=O)CC[C@@H](C(N)=O)C[C@H]1OC(=O)c1cc[nH]c1: 0.221

C22H38OS (±0.015 eV)

CS[C@]12CCC[C@H]([C@@H](C)[C@@H]3CC[C@H]4CCCC[C@@H]4C3)[C@H]1COCC2: 0.000
CS[C@]12CCC[C@H]([C@@H](C)[C@H]3CC[C@H]4CCCC[C@H]4C3)[C@H]1COCC2: 0.246
CS[C@]12CCC[C@H]([C@H](C)[C@H]3CC[C@@H]4CCCC[C@H]4C3)[C@@H]1COCC2: 0.326
CS[C@]12CCC[C@H]([C@H](C)[C@@H]3CC[C@@H]4CCCC[C@@H]4C3)[C@@H]1COCC2: 0.411

C12H14O3 (±0.03 eV)

C=C[C@H](O)OC(=O)CCc1ccccc1: 0.000
C=C[C@H](OC(C)=O)c1ccc(OC)cc1: 0.547
C=C[C@H](OC(=O)Cc1ccco1)C(=C)C: 1.398
C=C[C@H](OC(=O)CC(=C)C)c1ccco1: 1.444
C=CCCC(=O)O[C@H](C=C)c1ccco1: 1.547
C=C(CO/C=C\CC(C)=O)c1ccco1: 1.933

C8H10N2OS (±0.01 eV)

C[S@](=O)C/N=C/c1ccncc1: 0.000
C[S@](=O)C/N=C\c1ccncc1: 0.215

C9H12F3N (±0.01 eV)

C=CC/C=C\N[C@H](C=C)C(F)(F)F: 0.000
C=CC/C=C/N[C@H](C=C)C(F)(F)F: 0.051

C3H10O2SSi (±0.007 eV)

C[S@](=O)[C@@H](O)C[SiH3]: 0.000
C[S@](=O)[C@H](O)C[SiH3]: 0.018